**Electron affinities of radicals, calculated (gas phase, 298.15 K, ±0.6 kcal/mol)**

radical: anion | electron affinity (kcal/mol)
COC([O])CC(C)(C)C: COC([O-])CC(C)(C)C | 57.2
CC1(C[O])OCCO1: CC1(C[O-])OCCO1 | 49.2
CC(P(C)[CH]S(C)(=O)=O)P(C)c1ccc(CN)c(S(=O)(=O)CCl)n1: CC(P(C)[CH-]S(C)(=O)=O)P(C)c1ccc(CN)c(S(=O)(=O)CCl)n1 | 64.8
[CH2]S(=O)(=O)CP(C)C(C)P(C)c1ccc(CN)c(S(=O)(=O)CCl)n1: [CH2-]S(=O)(=O)CP(C)C(C)P(C)c1ccc(CN)c(S(=O)(=O)CCl)n1 | 63.9
CC(P(C)CS(C)(=O)=O)P(C)c1ccc(C[NH])c(S(=O)(=O)CCl)n1: CC(P(C)CS(C)(=O)=O)P(C)c1ccc(C[NH-])c(S(=O)(=O)CCl)n1 | 39.5
CC(P(C)CS(C)(=O)=O)P(C)c1ccc(CN)c(S(=O)(=O)[CH]Cl)n1: CC(P(C)CS(C)(=O)=O)P(C)c1ccc(CN)c(S(=O)(=O)[CH-]Cl)n1 | 63.3
[CH2]C(=O)C=CC(=O)OCS(C)(=O)=O: [CH2-]C(=O)C=CC(=O)OCS(C)(=O)=O | 64.5
CC(=O)C=CC(=O)O[CH]S(C)(=O)=O: CC(=O)C=CC(=O)O[CH-]S(C)(=O)=O | 58.7
[CH2]S(=O)(=O)COC(=O)C=CC(C)=O: [CH2-]S(=O)(=O)COC(=O)C=CC(C)=O | 62.6
CC(=N[O])B(O)O: CC(=N[O-])B(O)O | 49.6
CC(=NO)B([O])O: CC(=NO)B([O-])O | 89.7
[NH]C(CN)NC(=O)c1ccccc1: [NH-]C(CN)NC(=O)c1ccccc1 | 39.8
NCC(N)[N]C(=O)c1ccccc1: NCC(N)[N-]C(=O)c1ccccc1 | 73.4
CCCOC(=O)[C](O)Br: CCCOC(=O)[C-](O)Br | 37.8
[C]#CCC#CCC(F)(F)F: [C-]#CCC#CCC(F)(F)F | 73.8